**Enthalpies of isomers (calculated, isolated molecules, 298.15 K)**

**C7H11NO (±0.19 kcal/mol)**

isomer	ΔH relative to the lowest isomer listed (kcal/mol)
N[C@@H](C=O)/C=C/C1CC1	0.0
N[C@@H](C=O)/C=C\C1CC1	0.4

**C8H13NO2 (±0.2 kcal/mol)**

isomer	ΔH relative to the lowest isomer listed (kcal/mol)
O=[N+]([O-])[C@@H]1C[C@H]2CCC[C@H]2C1	0.1
O=[N+]([O-])C1C[C@@H]2CCC[C@H]2C1	8.2
O=[N+]([O-])[C@H]1C[C@H]2CCC[C@H]2C1	0.0

**C13H20S (±0.6 kcal/mol)**

isomer	ΔH relative to the lowest isomer listed (kcal/mol)
CC(C)[C@H]1CC[C@H](c2cccs2)CC1	0.0
CC(C)(C)[C@@H]1CC[C@H](c2cccs2)C1	3.1